Effects of one substituent (calculated, gas phase, 298.15 K, machine-learned potential, ±2 kJ/mol)

Bond dissociation enthalpy:

substituent: molecule; product; bond dissociation enthalpy (kJ/mol)
cyclopropyl: CN(C)c1ccc2cc(C3CC3)oc2c1; CN(C)c1c[c]c2cc(C3CC3)oc2c1 + [H]; 470
tert-butyl: CN(C)c1ccc2cc(C(C)(C)C)oc2c1; CN(C)c1c[c]c2cc(C(C)(C)C)oc2c1 + [H]; 472
methyl: Cc1cc2ccc(N(C)C)cc2o1; Cc1cc2[c]cc(N(C)C)cc2o1 + [H]; 472
isopropyl: CC(C)c1cc2ccc(N(C)C)cc2o1; CC(C)c1cc2[c]cc(N(C)C)cc2o1 + [H]; 472
methoxy: COc1cc2ccc(N(C)C)cc2o1; COc1cc2[c]cc(N(C)C)cc2o1 + [H]; 473
phenyl: CN(C)c1ccc2cc(-c3ccccc3)oc2c1; CN(C)c1c[c]c2cc(-c3ccccc3)oc2c1 + [H]; 473
hydroxy: CN(C)c1ccc2cc(O)oc2c1; CN(C)c1c[c]c2cc(O)oc2c1 + [H]; 473
ethynyl: C#Cc1cc2ccc(N(C)C)cc2o1; C#Cc1cc2[c]cc(N(C)C)cc2o1 + [H]; 473
bromo: CN(C)c1ccc2cc(Br)oc2c1; CN(C)c1c[c]c2cc(Br)oc2c1 + [H]; 474
methoxycarbonyl: COC(=O)c1cc2ccc(N(C)C)cc2o1; COC(=O)c1cc2[c]cc(N(C)C)cc2o1 + [H]; 474
acetyl: CC(=O)c1cc2ccc(N(C)C)cc2o1; CC(=O)c1cc2[c]cc(N(C)C)cc2o1 + [H]; 474
methylsulfonyl: CN(C)c1ccc2cc(S(C)(=O)=O)oc2c1; CN(C)c1c[c]c2cc(S(C)(=O)=O)oc2c1 + [H]; 475

Deprotonation enthalpy:

substituent: molecule; product; deprotonation enthalpy (kJ/mol)
nitro: COCC(C)[N+](=O)[O-]; COC[C-](C)[N+](=O)[O-]; 1469
formyl: COCC(C)C=O; COC[C-](C)C=O; 1493
carboxy: COCC(C)C(=O)O; COC[C-](C)C(=O)O; 1516
acetyl: COCC(C)C(C)=O; COC[C-](C)C(C)=O; 1522
methylsulfonyl: COCC(C)S(C)(=O)=O; COC[C-](C)S(C)(=O)=O; 1525
methoxycarbonyl: COCC(C)C(=O)OC; COC[C-](C)C(=O)OC; 1530
cyano: COCC(C)C#N; COC[C-](C)C#N; 1538
carbamoyl: COCC(C)C(N)=O; COC[C-](C)C(N)=O; 1552

Proton affinity:

substituent: molecule; product; proton affinity (kJ/mol)
cyano: COC(=O)c1ncccc1C#N; COC(=O)c1[nH+]cccc1C#N; 903
formyl: COC(=O)c1ncccc1C=O; COC(=O)c1[nH+]cccc1C=O; 919
bromo: COC(=O)c1ncccc1Br; COC(=O)c1[nH+]cccc1Br; 931
4-cyanophenyl: COC(=O)c1ncccc1-c1ccc(C#N)cc1; COC(=O)c1[nH+]cccc1-c1ccc(C#N)cc1; 934
mercapto: COC(=O)c1ncccc1S; COC(=O)c1[nH+]cccc1S; 939
acetoxy: COC(=O)c1ncccc1OC(C)=O; COC(=O)c1[nH+]cccc1OC(C)=O; 944
acetamido: COC(=O)c1ncccc1NC(C)=O; COC(=O)c1[nH+]cccc1NC(C)=O; 947
phenyl: COC(=O)c1ncccc1-c1ccccc1; COC(=O)c1[nH+]cccc1-c1ccccc1; 958
ethyl: CCc1cccnc1C(=O)OC; CCc1ccc[nH+]c1C(=O)OC; 959
cyclopropyl: COC(=O)c1ncccc1C1CC1; COC(=O)c1[nH+]cccc1C1CC1; 960
trimethylsilyl: COC(=O)c1ncccc1[Si](C)(C)C; COC(=O)c1[nH+]cccc1[Si](C)(C)C; 962
methylthio: COC(=O)c1ncccc1SC; COC(=O)c1[nH+]cccc1SC; 963